Distorted molecules: computed positions (Å) and forces (meV/Å, ±9); atoms in the order of the SMILES, hydrogens last

C=C(C=O)CO/C=C\OC(F)(F)F

Energy above the relaxed shape: 9869 meV

{"atoms": ["C", "C", "C", "O", "C", "O", "C", "C", "O", "C", "F", "F", "F", "H", "H", "H", "H", "H", "H", "H"],
 "positions": [[-0.744, 1.11, 1.474], [0.499, 1.004, 1.753], [1.139, 2.094, 2.826], [2.037, 2.018, 3.189], [1.442, -0.141, 1.426], [0.778, -0.994, 0.389], [0.968, -0.406, -0.918], [-0.072, -0.656, -2.05], [-1.088, -1.488, -1.697], [-1.813, -1.849, -2.633], [-1.32, -2.516, -3.556], [-2.313, -0.771, -3.308], [-2.908, -2.694, -2.309], [-1.346, 0.537, 0.665], [-1.473, 1.963, 1.803], [0.308, 2.717, 2.883], [1.544, -0.659, 2.061], [2.378, 0.308, 1.06], [1.874, 0.197, -1.116], [0.284, -0.223, -2.797]],
 "forces": [[-5968.0, 1070.0, -2652.0], [3782.0, -339.0, 2201.0], [-37183.0, -843.0, -17811.0], [38266.0, -2165.0, 16169.0], [-4239.0, 12398.0, -16661.0], [1717.0, 2103.0, -2325.0], [-4639.0, -2299.0, -1876.0], [4399.0, -1529.0, 13346.0], [2023.0, 717.0, 3530.0], [-7316.0, -607.0, -3188.0], [3801.0, -2958.0, -3481.0], [-811.0, 533.0, 686.0], [1368.0, 2150.0, 1290.0], [1467.0, 337.0, 1623.0], [1942.0, -1163.0, -55.0], [-1748.0, 2810.0, 1215.0], [2711.0, -12205.0, 15375.0], [-118.0, -562.0, 15.0], [-754.0, -361.0, 213.0], [1300.0, 2914.0, -7616.0]]}

O=C[C@@H](O)C(=O)CCl

Energy above the relaxed shape: 153 meV

{"atoms": ["O", "C", "C", "O", "C", "O", "C", "Cl", "H", "H", "H", "H", "H"],
 "positions": [[1.958, -0.875, -1.365], [1.693, -0.317, -0.331], [0.562, 0.694, -0.271], [-0.119, 0.751, -1.483], [-0.341, 0.357, 0.912], [0.028, 0.59, 2.037], [-1.658, -0.318, 0.613], [-1.275, -1.961, 0.034], [2.299, -0.511, 0.696], [1.019, 1.659, -0.022], [0.327, 0.124, -2.072], [-2.24, -0.4, 1.523], [-2.197, 0.188, -0.179]],
 "forces": [[-18.0, 113.0, 307.0], [1261.0, -543.0, 1724.0], [42.0, 35.0, 56.0], [25.0, -31.0, -20.0], [-11.0, -28.0, 45.0], [-10.0, 7.0, -15.0], [34.0, -7.0, 0.0], [-3.0, 5.0, -2.0], [-1277.0, 429.0, -2106.0], [4.0, -13.0, 3.0], [-28.0, 23.0, 13.0], [-4.0, 1.0, 5.0], [-15.0, 7.0, -9.0]]}